Computed tautomers (isolated molecules, 298.15 K, from a machine-learned potential, ±0.03 eV)

tautomer A	tautomer B	ΔH (A to B) (eV)	ΔG (A to B) (eV)
C=CC(OC(O)=Cc1ccc(C)cc1)C1CCC1	C=CC(OC(=O)Cc1ccc(C)cc1)C1CCC1	-1.045	-1.021
C=CC(OC(O)=Cc1ccc(F)cc1)C(F)(F)F	C=CC(OC(=O)Cc1ccc(F)cc1)C(F)(F)F	-1.000	-0.994
C=CC(OC(O)=Cc1ccco1)C(=C)C	C=CC(OC(=O)Cc1ccco1)C(=C)C	-0.784	-0.805